Bond strengths (calculated, gas phase, 298.15 K, ±2 kJ/mol):

**CC(C)c1ccc2cccc(S(C)(=O)=O)c2c1**

bond	radicals formed	bond dissociation enthalpy (kJ/mol)
C-S	CC(C)c1ccc2cccc([S](=O)=O)c2c1 + [CH3] (methyl radical)	301
C-C	[CH3] (methyl radical) + C[CH]c1ccc2cccc(S(C)(=O)=O)c2c1	318
C-S	CC(C)c1ccc2ccc[c]c2c1 + C[S](=O)=O	345
C-H	C[C](C)c1ccc2cccc(S(C)(=O)=O)c2c1 + [H] (hydrogen atom)	358
C-H	[CH2]C(C)c1ccc2cccc(S(C)(=O)=O)c2c1 + [H] (hydrogen atom)	425
C-C	C[CH]C (isopropyl radical) + CS(=O)(=O)c1cccc2cc[c]cc12	426
C-H	[CH2]S(=O)(=O)c1cccc2ccc(C(C)C)cc12 + [H] (hydrogen atom)	437
C-H	CC(C)c1[c]c2c(S(C)(=O)=O)cccc2cc1 + [H] (hydrogen atom)	468
C-H	CC(C)c1[c]cc2cccc(S(C)(=O)=O)c2c1 + [H] (hydrogen atom)	470
C-H	CC(C)c1c[c]c2cccc(S(C)(=O)=O)c2c1 + [H] (hydrogen atom)	472
C-H	CC(C)c1ccc2[c]ccc(S(C)(=O)=O)c2c1 + [H] (hydrogen atom)	473
C-H	CC(C)c1ccc2c[c]cc(S(C)(=O)=O)c2c1 + [H] (hydrogen atom)	475
C-H	CC(C)c1ccc2cc[c]c(S(C)(=O)=O)c2c1 + [H] (hydrogen atom)	479

**CC(C)C1(C(=O)O)CCC1**

bond	radicals formed	bond dissociation enthalpy (kJ/mol)
C-C	C[CH]C (isopropyl radical) + O=C(O)[C]1CCC1	337
C-C	[CH3] (methyl radical) + C[CH]C1(C(=O)O)CCC1	367
C-C	CC(C)[C]1CCC1 + O=[C]O	380
C-H	C[C](C)C1(C(=O)O)CCC1 + [H] (hydrogen atom)	400
C-H	CC(C)C1(C(=O)O)C[CH]C1 + [H] (hydrogen atom)	418
C-H	CC(C)C1(C(=O)O)[CH]CC1 + [H] (hydrogen atom)	420
C-H	[CH2]C(C)C1(C(=O)O)CCC1 + [H] (hydrogen atom)	425
C-O	CC(C)C1([C]=O)CCC1 + [OH] (hydroxyl radical)	446
O-H	CC(C)C1(C([O])=O)CCC1 + [H] (hydrogen atom)	451

**O=C(OCCO)c1cccc(Br)c1**

bond	radicals formed	bond dissociation enthalpy (kJ/mol)
C-Br	O=C(OCCO)c1c[c]ccc1 + [Br] (bromine atom)	342
C-C	[CH2]OC(=O)c1cccc(Br)c1 + [CH2]O	365
C-O	[O]C(=O)c1cccc(Br)c1 + [CH2]CO	381
C-H	O=C(OC[CH]O)c1cccc(Br)c1 + [H] (hydrogen atom)	382
C-O	[CH2]COC(=O)c1cccc(Br)c1 + [OH] (hydroxyl radical)	400
C-H	O=C(O[CH]CO)c1cccc(Br)c1 + [H] (hydrogen atom)	416
C-O	O=[C]c1cccc(Br)c1 + [O]CCO	421
O-H	[O]CCOC(=O)c1cccc(Br)c1 + [H] (hydrogen atom)	447
C-C	O=[C]OCCO + Brc1c[c]ccc1	449
C-H	O=C(OCCO)c1c[c]cc(Br)c1 + [H] (hydrogen atom)	474
C-H	O=C(OCCO)c1cc[c]c(Br)c1 + [H] (hydrogen atom)	478
C-H	O=C(OCCO)c1[c]ccc(Br)c1 + [H] (hydrogen atom)	479
C-H	O=C(OCCO)c1[c]c(Br)ccc1 + [H] (hydrogen atom)	480

**NCc1nc(C2CC2)c[nH]1**

bond	radicals formed	bond dissociation enthalpy (kJ/mol)
C-N	[NH2] (amino radical) + [CH2]c1nc(C2CC2)c[nH]1	311
C-H	N[CH]c1nc(C2CC2)c[nH]1 + [H] (hydrogen atom)	352
N-H	NCC1=NC(C2CC2)=C[N]1 + [H] (hydrogen atom)	378
N-H	[NH]Cc1nc(C2CC2)c[nH]1 + [H] (hydrogen atom)	417
C-H	NCc1nc([C]2CC2)c[nH]1 + [H] (hydrogen atom)	421
C-C	[CH2]N + [c]1nc(C2CC2)c[nH]1	432
C-H	NCc1nc(C2[CH]C2)c[nH]1 + [H] (hydrogen atom)	460
C-C	NCc1n[c]c[nH]1 + [CH]1CC1	498
C-H	NCc1nc(C2CC2)[c][nH]1 + [H] (hydrogen atom)	503

**C=CC1CC(C(=O)OC)CO1**

bond	radicals formed	bond dissociation enthalpy (kJ/mol)
C-H	C=C[C]1CC(C(=O)OC)CO1 + [H] (hydrogen atom)	330
C-O	C=CC1CC(C([O])=O)CO1 + [CH3] (methyl radical)	367
C-H	C=CC1C[C](C(=O)OC)CO1 + [H] (hydrogen atom)	380
C-C	C=CC1C[CH]CO1 + CO[C]=O	382
C-H	C=CC1CC(C(=O)OC)[CH]O1 + [H] (hydrogen atom)	389
C-C	[CH]=C (vinyl radical) + COC(=O)C1C[CH]OC1	404
C-H	[CH2]OC(=O)C1COC(C=C)C1 + [H] (hydrogen atom)	417
C-H	C=CC1[CH]C(C(=O)OC)CO1 + [H] (hydrogen atom)	418
C-O	C=CC1CC([C]=O)CO1 + C[O] (methoxy radical)	421
C-H	C=[C]C1CC(C(=O)OC)CO1 + [H] (hydrogen atom)	456
C-H	[CH]=CC1CC(C(=O)OC)CO1 + [H] (hydrogen atom)	467

**C=C(C)CN=C(CC(=C)C)OC**

bond	radicals formed	bond dissociation enthalpy (kJ/mol)
C-N	[CH2]C(=C)C + C=C(C)CC(=[N])OC	283
C-O	C=C(C)CN=C([O])CC(=C)C + [CH3] (methyl radical)	302
C-H	C=C(C)[CH]N=C(CC(=C)C)OC + [H] (hydrogen atom)	330
C-C	C=C(C)CN=[C]OC + [CH2]C(=C)C	340
C-H	C=C(C)[CH]C(=NCC(=C)C)OC + [H] (hydrogen atom)	359
C-C	C=[C]C + [CH2]N=C(CC(=C)C)OC	369
C-H	[CH2]C(=C)CC(=NCC(=C)C)OC + [H] (hydrogen atom)	374
C-H	[CH2]C(=C)CN=C(CC(=C)C)OC + [H] (hydrogen atom)	374
C-C	[CH2]C(=NCC(=C)C)OC + C=[C]C	387
C-O	C=C(C)C[C]=NCC(=C)C + C[O] (methoxy radical)	405
C-H	[CH2]OC(CC(=C)C)=NCC(=C)C + [H] (hydrogen atom)	413
C-C	C=[C]CC(=NCC(=C)C)OC + [CH3] (methyl radical)	418
C-C	C=[C]CN=C(CC(=C)C)OC + [CH3] (methyl radical)	419
C-H	[CH]=C(C)CC(=NCC(=C)C)OC + [H] (hydrogen atom)	469
C-H	[CH]=C(C)CN=C(CC(=C)C)OC + [H] (hydrogen atom)	469

**Oc1cc(C2CC2)on1**

bond	radicals formed	bond dissociation enthalpy (kJ/mol)
O-H	[O]c1cc(C2CC2)on1 + [H] (hydrogen atom)	381
C-H	Oc1cc([C]2CC2)on1 + [H] (hydrogen atom)	412
C-H	Oc1cc(C2[CH]C2)on1 + [H] (hydrogen atom)	455
C-O	[OH] (hydroxyl radical) + [c]1cc(C2CC2)on1	486
C-C	Oc1c[c]on1 + [CH]1CC1	506
C-H	Oc1[c]c(C2CC2)on1 + [H] (hydrogen atom)	510

**NS(=O)(=O)c1ccc(NCBr)c(C=NO)c1**

bond	radicals formed	bond dissociation enthalpy (kJ/mol)
N-O	[N]=Cc1cc(S(N)(=O)=O)ccc1NCBr + [OH] (hydroxyl radical)	264
C-Br	[CH2]Nc1ccc(S(N)(=O)=O)cc1C=NO + [Br] (bromine atom)	265
N-S	[NH2] (amino radical) + O=[S](=O)c1ccc(NCBr)c(C=NO)c1	319
C-N	[NH]c1ccc(S(N)(=O)=O)cc1C=NO + [CH2]Br	335
C-S	N[S](=O)=O + ON=Cc1c[c]ccc1NCBr	363
O-H	NS(=O)(=O)c1ccc(NCBr)c(C=N[O])c1 + [H] (hydrogen atom)	369
C-H	NS(=O)(=O)c1ccc(N[CH]Br)c(C=NO)c1 + [H] (hydrogen atom)	399
N-H	NS(=O)(=O)c1ccc([N]CBr)c(C=NO)c1 + [H] (hydrogen atom)	403
N-H	[NH]S(=O)(=O)c1ccc(NCBr)c(C=NO)c1 + [H] (hydrogen atom)	442
C-H	NS(=O)(=O)c1ccc(NCBr)c([C]=NO)c1 + [H] (hydrogen atom)	443
C-N	NS(=O)(=O)c1cc[c]c(C=NO)c1 + [NH]CBr	454
C-H	NS(=O)(=O)c1c[c]c(NCBr)c(C=NO)c1 + [H] (hydrogen atom)	474
C-H	NS(=O)(=O)c1[c]cc(NCBr)c(C=NO)c1 + [H] (hydrogen atom)	479
C-H	NS(=O)(=O)c1[c]c(C=NO)c(NCBr)cc1 + [H] (hydrogen atom)	481
C-C	NS(=O)(=O)c1c[c]c(NCBr)cc1 + [CH]=NO	485